## Conformers, calculated (isolated molecules, atoms numbered as in the SMILES, hydrogens last, machine-learned potential, ±0.1 kcal/mol)

### CC(C)(C)[C@@H](O)[C@H]1CO[C@@H](OCc2ccccc2)O1

| conformer | shape | ΔE (kcal/mol) |
| --- | --- | --- |
| 1 | C1-C2-C5-O6 63°; C2-C5-O6-H30 70°; C2-C5-C7-C8 176°; O9-C10-O11-C12 63°; C10-O11-C12-C13 92° | 0.00 |
| 2 | C1-C2-C5-O6 61°; C2-C5-O6-H30 94°; C2-C5-C7-C8 177°; O9-C10-O11-C12 -64°; C10-O11-C12-C13 -170°; hydrogen bond O6-H···O11 2.02 Å | 0.48 |
| 3 | C1-C2-C5-O6 59°; C2-C5-O6-H30 -178°; C2-C5-C7-C8 77°; O9-C10-O11-C12 -174°; C10-O11-C12-C13 -90° | 0.75 |
| 4 | C1-C2-C5-O6 -60°; C2-C5-O6-H30 171°; C2-C5-C7-C8 80°; O9-C10-O11-C12 -51°; C10-O11-C12-C13 95°; hydrogen bond O6-H···O19 2.11 Å | 0.90 |

### CC(C)(C)[C@@H](O)[C@H]1CO[C@H](OCc2ccccc2)O1

| conformer | shape | ΔE (kcal/mol) |
| --- | --- | --- |
| 1 | C1-C2-C5-O6 59°; C2-C5-O6-H30 82°; C2-C5-C7-C8 169°; O9-C10-O11-C12 -54°; C10-O11-C12-C13 -85°; hydrogen bond O6-H···O19 2.19 Å | 0.00 |
| 2 | C1-C2-C5-O6 -66°; C2-C5-O6-H30 164°; C2-C5-C7-C8 70°; O9-C10-O11-C12 178°; C10-O11-C12-C13 84°; hydrogen bond O6-H···O19 2.16 Å | 1.04 |
| 3 | C1-C2-C5-O6 62°; C2-C5-O6-H30 171°; C2-C5-C7-C8 81°; O9-C10-O11-C12 180°; C10-O11-C12-C13 -66°; hydrogen bond O6-H···O19 2.08 Å | 1.49 |
| 4 | C1-C2-C5-O6 175°; C2-C5-O6-H30 83°; C2-C5-C7-C8 166°; O9-C10-O11-C12 -60°; C10-O11-C12-C13 -115°; hydrogen bond O6-H···O19 2.16 Å | 1.92 |
| 5 | C1-C2-C5-O6 56°; C2-C5-O6-H30 86°; C2-C5-C7-C8 165°; O9-C10-O11-C12 -72°; C10-O11-C12-C13 75°; hydrogen bond O6-H···O19 2.12 Å | 2.10 |

### CC(C)(C)[C@@H](O)CCO[C@@H]1CN[C@H](S(N)(=O)=O)N1

| conformer | shape | ΔE (kcal/mol) |
| --- | --- | --- |
| 1 | C1-C2-C5-O6 -67°; C2-C5-O6-H29 150°; C2-C5-C7-C8 168°; C5-C7-C8-O9 69°; C7-C8-O9-C10 -163°; hydrogen bond O6-H···O9 2.00 Å; hydrogen bond O6-H···O17 2.28 Å; hydrogen bond N15-H···O6 1.94 Å | 0.00 |
| 2 | C1-C2-C5-O6 177°; C2-C5-O6-H29 104°; C2-C5-C7-C8 -172°; C5-C7-C8-O9 81°; C7-C8-O9-C10 -173°; hydrogen bond O6-H···O9 2.16 Å; hydrogen bond O6-H···O17 2.18 Å; hydrogen bond N15-H···O6 1.93 Å | 0.04 |
| 3 | C1-C2-C5-O6 56°; C2-C5-O6-H29 147°; C2-C5-C7-C8 178°; C5-C7-C8-O9 75°; C7-C8-O9-C10 -164°; hydrogen bond O6-H···O9 1.88 Å; hydrogen bond N15-H···O6 2.01 Å | 1.08 |
| 4 | C1-C2-C5-O6 -63°; C2-C5-O6-H29 161°; C2-C5-C7-C8 171°; C5-C7-C8-O9 65°; C7-C8-O9-C10 174°; hydrogen bond O6-H···O9 1.87 Å | 2.62 |
| 5 | C1-C2-C5-O6 -66°; C2-C5-O6-H29 -62°; C2-C5-C7-C8 172°; C5-C7-C8-O9 -166°; C7-C8-O9-C10 -72°; hydrogen bond N15-H···O9 2.09 Å | 5.06 |

### CC(C)(C)[C@@H](O)CCO[C@H]1CN[C@H](S(N)(=O)=O)N1

| conformer | shape | ΔE (kcal/mol) |
| --- | --- | --- |
| 1 | C1-C2-C5-O6 59°; C2-C5-O6-H29 171°; C2-C5-C7-C8 179°; C5-C7-C8-O9 64°; C7-C8-O9-C10 71°; hydrogen bond O6-H···O9 1.95 Å; hydrogen bond N18-H···O6 2.28 Å | 0.00 |
| 2 | C1-C2-C5-O6 54°; C2-C5-O6-H29 170°; C2-C5-C7-C8 165°; C5-C7-C8-O9 61°; C7-C8-O9-C10 -179°; hydrogen bond O6-H···O9 1.94 Å | 1.70 |
| 3 | C1-C2-C5-O6 -65°; C2-C5-O6-H29 168°; C2-C5-C7-C8 166°; C5-C7-C8-O9 62°; C7-C8-O9-C10 -176°; hydrogen bond O6-H···O9 1.94 Å | 1.78 |
| 4 | C1-C2-C5-O6 -64°; C2-C5-O6-H29 -66°; C2-C5-C7-C8 172°; C5-C7-C8-O9 -64°; C7-C8-O9-C10 179° | 2.15 |
| 5 | C1-C2-C5-O6 55°; C2-C5-O6-H29 -68°; C2-C5-C7-C8 168°; C5-C7-C8-O9 -66°; C7-C8-O9-C10 176°; hydrogen bond N12-H···O16 2.28 Å | 5.15 |